**Computed reaction energies (gas phase, 298.15 K, machine-learned potential, ±3 kJ/mol)**

reaction: ΔH (kJ/mol) | Gibbs energy of reaction (kJ/mol)
NCC1CCCCCC1 + methane (C) ⇌ CC1CCCCCC1 + methylamine (CN): 18.6 | 11.0
NCC1CCCCCC1 + chlorine (ClCl) ⇌ NCC1CCCCCC1Cl + hydrogen chloride (Cl): -138.1 | -134.8
NCC1CCCCCC1 + chlorine (ClCl) ⇌ NCC1CCCCC(Cl)C1 + hydrogen chloride (Cl): -136.8 | -134.5